Calculated geometry (gas phase, Å, at the energy minimum)

25
C9H15Cl
H -0.048 2.810 2.217
H 1.069 2.464 0.890
H 1.198 1.574 2.410
H -1.987 -0.364 1.989
C 0.244 -0.574 -0.721
C -0.479 0.965 1.166
H -0.893 2.055 -0.665
H 0.668 -3.656 -2.270
H -0.514 -2.323 -2.677
Cl 1.278 -0.300 -3.698
C 0.318 -0.149 0.541
C 1.583 -1.676 -2.654
H 1.016 -0.644 1.214
H 1.712 -2.155 -0.526
H 2.565 -2.085 -2.828
H -2.157 0.905 -0.212
H -0.437 -0.102 -1.419
C -1.433 1.621 0.177
C 0.465 -2.597 -2.311
H -1.835 1.177 2.845
C 1.051 -1.690 -1.246
C -1.279 0.387 2.338
H -1.985 2.421 0.672
C 0.496 2.017 1.702
H -0.617 -0.082 3.067

Structure: CC(C)(C)/C=C/[C@H]1C[C@H]1Cl

25
C9H15Cl
H 2.637 -1.354 2.789
C 2.174 0.028 1.119
C -1.348 0.370 -0.569
C -0.994 1.473 -1.559
H -2.079 -1.677 -0.651
H -0.203 1.158 -2.239
H 1.301 1.246 -0.462
H -0.666 2.376 -1.045
H -3.364 1.098 -0.246
C -1.824 -0.867 -1.336
C 2.175 -1.309 1.816
H -1.049 -1.226 -2.013
C 3.078 -1.074 0.649
C -2.480 0.853 0.344
H 2.850 -1.555 -0.289
H -2.178 1.742 0.897
C 1.056 0.467 0.251
H -2.756 0.083 1.065
H -2.712 -0.630 -1.924
Cl 4.805 -0.943 0.921
H 2.693 0.817 1.647
H 1.341 -1.978 1.665
C -0.182 -0.028 0.296
H -1.870 1.726 -2.157
H -0.406 -0.797 1.031

Structure: CC(C)(C)/C=C/[C@H]1C[C@@H]1Cl

32
C13H18S
H -0.408 3.326 -2.378
C 1.060 2.460 -0.955
H -1.116 2.822 -0.776
H 2.697 1.493 3.602
H 1.881 2.856 -1.538
C -0.242 0.232 -0.817
C 1.098 2.773 2.800
H 0.097 -4.112 0.247
H 1.244 -2.764 0.272
C -1.236 -1.833 0.965
C 0.421 -3.215 -0.282
H -2.730 -2.231 -1.295
S 2.519 1.420 1.170
H 0.128 -1.280 -2.205
C -0.315 2.716 -1.494
C -0.257 -1.042 -1.215
H 0.794 -3.515 -1.262
C -1.878 -2.903 -1.195
C 2.138 1.889 2.772
H -0.204 3.757 1.300
H -2.081 -1.146 0.903
C 0.610 3.077 1.498
C 0.282 1.339 -1.634
H -0.445 -1.354 1.543
H 0.637 1.063 -2.618
H -1.551 -3.187 -2.197
H 0.699 3.192 3.711
H -0.612 0.498 0.167
H -1.563 -2.721 1.507
H -2.208 -3.805 -0.678
C 1.285 2.422 0.504
C -0.742 -2.227 -0.422

Structure: CC(C)(C)/C=C/[C@H]1C[C@H]1c1cccs1

32
C13H18S
H -0.318 2.715 1.039
H -2.744 -3.328 -0.832
C -1.681 -3.081 -0.833
H -1.301 -3.062 1.862
C 0.745 -0.533 0.526
H -2.920 -2.456 1.492
H 1.813 -0.491 0.338
C 0.076 -1.570 0.007
H -1.914 -0.447 -1.504
C 1.266 2.270 -0.374
C 2.985 2.741 -1.873
C 1.165 1.467 2.077
C -2.225 -0.688 -0.487
H 0.673 -2.296 -0.536
C -1.857 -2.206 1.482
H -2.103 0.209 0.118
H -1.698 -1.374 2.166
C 2.594 2.567 -0.517
S 0.494 2.194 -1.913
C 0.492 2.021 0.858
H -1.378 -2.883 -1.861
H 0.860 1.846 3.040
H -0.766 0.457 1.760
H 1.952 2.656 -3.813
C -1.411 -1.866 0.056
H -3.286 -0.944 -0.503
C 0.206 0.592 1.313
H 3.263 2.666 0.325
H -1.129 -3.952 -0.477
H 2.212 1.216 1.992
C 1.944 2.574 -2.740
H 3.988 2.985 -2.188

Structure: CC(C)(C)/C=C\[C@H]1C[C@H]1c1cccs1

23
C9H13N
H 1.429 -2.836 2.126
H 1.928 0.700 0.935
N 4.157 -1.185 1.683
C -0.463 -0.787 -1.870
H 0.224 2.417 1.522
H -0.339 -1.345 1.484
C 0.681 -0.991 1.412
H 0.076 -0.223 -2.633
H -1.241 -1.365 -2.368
H -2.879 0.552 -1.958
C 0.020 0.963 -0.157
H -1.023 1.112 1.779
C 1.655 -1.840 1.776
H -1.585 1.712 -2.251
H -1.589 -0.426 -0.084
C -2.071 1.108 -1.484
C -0.141 1.440 1.246
H 0.239 -1.480 -1.407
C 0.896 0.375 0.936
C 3.036 -1.478 1.725
C -1.062 0.163 -0.839
H -2.504 1.784 -0.747
H 0.556 1.629 -0.825

Structure: CC(C)[C@H]1C[C@H]1/C=C\C#N

23
C9H13N
H -0.714 -2.876 -0.846
C -2.239 -0.567 -0.876
C 0.511 1.680 1.382
C -0.513 -2.207 -1.685
C 1.521 0.157 -0.476
H -2.473 -1.179 -0.004
H 0.042 1.776 -0.722
C 1.517 1.539 2.255
C -0.784 -0.762 -1.285
H 0.525 -2.345 -1.984
C 0.478 1.120 0.021
H 2.326 -0.119 0.187
H 0.042 -0.911 0.748
N 1.392 2.491 4.657
C 1.439 2.069 3.579
H 2.431 1.023 1.997
H -0.369 2.228 1.699
H -2.915 -0.857 -1.680
C 0.143 -0.345 -0.172
H -2.439 0.473 -0.619
H -1.153 -2.511 -2.514
H -0.573 -0.118 -2.146
H 1.802 0.240 -1.516

Structure: CC(C)[C@H]1C[C@@H]1/C=C/C#N